## Heats of reaction (computed, gas phase, 298.15 K, from a machine-learned potential, ±0.03 eV)

reaction	type	ΔH (eV)
O=C(Nc1ccsc1)c1cccnn1 + O -> Nc1ccsc1 + O=C(O)c1cccnn1	hydrolysis of the C(=O)-N bond	0.375
O=C(Nc1ccsc1)c1cccnn1 + ClCl -> O=C(Nc1csc(Cl)c1)c1cccnn1 + Cl	chlorination of the aromatic ring	-1.087
O=C(Nc1ccsc1)c1cccnn1 + C -> Cc1cccnn1 + O=CNc1ccsc1	exchange of groups with methane	0.503
O=C(Nc1ccsc1)c1cccnn1 + O[N+](=O)[O-] -> O=C(Nc1ccsc1)c1nnccc1[N+](=O)[O-] + O	nitration of the aromatic ring with nitric acid	-0.783
O=C(Nc1ccsc1)c1cccnn1 + ClCl -> O=C(Nc1ccsc1)c1nnccc1Cl + Cl	chlorination of the aromatic ring	-0.981
O=C(Nc1ccsc1)c1cccnn1 + O[N+](=O)[O-] -> O=C(Nc1csc([N+](=O)[O-])c1)c1cccnn1 + O	nitration of the aromatic ring with nitric acid	-1.131
COC(CCCO)(OC)OC(F)(F)F + C -> CCC(OC)(OC)OC(F)(F)F + CCO	exchange of groups with methane	0.134
COC(CCCO)(OC)OC(F)(F)F -> C=CCC(OC)(OC)OC(F)(F)F + O	loss of water	0.369
COC(CCCO)(OC)OC(F)(F)F + ClCl -> COC(CCCO)(OCCl)OC(F)(F)F + Cl	chlorination of a saturated carbon	-1.282
COC(CCCO)(OC)OC(F)(F)F + C -> CCCC(OC)(OC)OC(F)(F)F + CO	exchange of groups with methane	0.266
COC(CCCO)(OC)OC(F)(F)F + ClCl -> COC(CC(Cl)CO)(OC)OC(F)(F)F + Cl	chlorination of a saturated carbon	-1.301
COC(CCCO)(OC)OC(F)(F)F -> COC(CCC=O)(OC)OC(F)(F)F + [H][H]	loss of hydrogen from the alcohol	0.711
CC(N)C(=O)NC[N+](=O)[O-] + C -> CC + NCC(=O)NC[N+](=O)[O-]	exchange of groups with methane	0.248
CC(N)C(=O)NC[N+](=O)[O-] + ClCl -> NC(CCl)C(=O)NC[N+](=O)[O-] + Cl	chlorination of a saturated carbon	-1.229
CC(N)C(=O)NC[N+](=O)[O-] + O -> CC(N)C(=O)O + NC[N+](=O)[O-]	hydrolysis of the C(=O)-N bond	0.293
CC(N)C(=O)NC[N+](=O)[O-] + 3 [H][H] -> CC(N)C(=O)NCN + 2 O	reduction of the nitro group with hydrogen	-4.582
CC(N)C(=O)NC[N+](=O)[O-] + ClCl -> CC(N)C(=O)NC(Cl)[N+](=O)[O-] + Cl	chlorination of a saturated carbon	-1.022
CC(N)C(=O)NC[N+](=O)[O-] + C -> CC(=O)NC[N+](=O)[O-] + CCN	exchange of groups with methane	0.341
C#Cc1ccc(SC)cn1 + O[N+](=O)[O-] -> C#Cc1cc([N+](=O)[O-])c(SC)cn1 + O	nitration of the aromatic ring with nitric acid	-0.993
C#Cc1ccc(SC)cn1 + O[N+](=O)[O-] -> C#Cc1ncc(SC)cc1[N+](=O)[O-] + O	nitration of the aromatic ring with nitric acid	-1.036
C#Cc1ccc(SC)cn1 + C -> C#C + CSc1ccc(C)nc1	exchange of groups with methane	0.224
C#Cc1ccc(SC)cn1 + ClCl -> C#Cc1ccc(SCCl)cn1 + Cl	chlorination of a saturated carbon	-1.138
C#Cc1ccc(SC)cn1 + ClCl -> C#Cc1cc(Cl)c(SC)cn1 + Cl	chlorination of the aromatic ring	-1.196
C#Cc1ccc(SC)cn1 + [H][H] -> C=Cc1ccc(SC)cn1	hydrogenation of the C#C bond to C=C	-1.902
C#Cc1ccc(SC)cn1 + OO -> C#Cc1ccc(S(C)=O)cn1 + O	oxidation of the sulfur atom with hydrogen peroxide	-2.152
C#Cc1ccc(SC)cn1 + ClCl -> C#Cc1ncc(SC)cc1Cl + Cl	chlorination of the aromatic ring	-1.200
O=C1OC(C2CC2)CC1Cc1ccccc1 + O[N+](=O)[O-] -> O=C1OC(C2CC2)CC1Cc1cccc([N+](=O)[O-])c1 + O	nitration of the aromatic ring with nitric acid	-1.296
O=C1OC(C2CC2)CC1Cc1ccccc1 + [H][H] -> CC(C)C1CC(Cc2ccccc2)C(=O)O1	opening of the three-membered ring with hydrogen	-1.649
O=C1OC(C2CC2)CC1Cc1ccccc1 + C -> CC1CC(C2CC2)OC1=O + Cc1ccccc1	exchange of groups with methane	0.168
O=C1OC(C2CC2)CC1Cc1ccccc1 + O[N+](=O)[O-] -> O=C1OC(C2CC2)CC1Cc1ccccc1[N+](=O)[O-] + O	nitration of the aromatic ring with nitric acid	-1.219
O=C1OC(C2CC2)CC1Cc1ccccc1 + ClCl -> O=C1OC(C2CC2)CC1Cc1ccccc1Cl + Cl	chlorination of the aromatic ring	-1.301
O=C1OC(C2CC2)CC1Cc1ccccc1 + ClCl -> O=C1OC(C2CC2)C(Cl)C1Cc1ccccc1 + Cl	chlorination of a saturated carbon	-1.290
O=C1OC(C2CC2)CC1Cc1ccccc1 + [H][H] -> CCCC1CC(Cc2ccccc2)C(=O)O1	opening of the three-membered ring with hydrogen	-1.562
O=C1OC(C2CC2)CC1Cc1ccccc1 + ClCl -> O=C1OC(C2CC2)CC1(Cl)Cc1ccccc1 + Cl	chlorination of a saturated carbon	-1.255
c1nnc(CC2CSCC3CNCSC32)o1 + O[N+](=O)[O-] -> O=[N+]([O-])c1nnc(CC2CSCC3CNCSC32)o1 + O	nitration of the aromatic ring with nitric acid	-0.604
c1nnc(CC2CSCC3CNCSC32)o1 + ClCl -> Clc1nnc(CC2CSCC3CNCSC32)o1 + Cl	chlorination of the aromatic ring	-1.060
c1nnc(CC2CSCC3CNCSC32)o1 + ClCl -> ClC1SCC2CNCSC2C1Cc1nnco1 + Cl	chlorination of a saturated carbon	-1.062
c1nnc(CC2CSCC3CNCSC32)o1 + OO -> O=S1CNCC2CSCC(Cc3nnco3)C21 + O	oxidation of the sulfur atom with hydrogen peroxide	-2.154
c1nnc(CC2CSCC3CNCSC32)o1 + OO -> O=S1CC2CNCSC2C(Cc2nnco2)C1 + O	oxidation of the sulfur atom with hydrogen peroxide	-2.149
c1nnc(CC2CSCC3CNCSC32)o1 + ClCl -> ClC(c1nnco1)C1CSCC2CNCSC21 + Cl	chlorination of a saturated carbon	-0.900
c1nnc(CC2CSCC3CNCSC32)o1 + C -> CC1CSCC2CNCSC12 + Cc1nnco1	exchange of groups with methane	0.261
OCCC1COOO1 + ClCl -> OCCC1(Cl)COOO1 + Cl	chlorination of a saturated carbon	-1.384
OCCC1COOO1 -> C=CC1COOO1 + O	loss of water	0.429
OCCC1COOO1 -> O=CCC1COOO1 + [H][H]	loss of hydrogen from the alcohol	0.755
OCCC1COOO1 + C -> CC1COOO1 + CCO	exchange of groups with methane	0.122
OCCC1COOO1 + C -> CCC1COOO1 + CO	exchange of groups with methane	0.244
OCCC1COOO1 + ClCl -> OCCC1OOOC1Cl + Cl	chlorination of a saturated carbon	-1.270
C#Cc1cccc(S(C)(=O)=O)n1 + ClCl -> C#Cc1cccc(S(=O)(=O)CCl)n1 + Cl	chlorination of a saturated carbon	-1.005
C#Cc1cccc(S(C)(=O)=O)n1 + ClCl -> C#Cc1cc(Cl)cc(S(C)(=O)=O)n1 + Cl	chlorination of the aromatic ring	-1.212
C#Cc1cccc(S(C)(=O)=O)n1 + C -> C#C + Cc1cccc(S(C)(=O)=O)n1	exchange of groups with methane	0.169
C#Cc1cccc(S(C)(=O)=O)n1 + O[N+](=O)[O-] -> C#Cc1cc([N+](=O)[O-])cc(S(C)(=O)=O)n1 + O	nitration of the aromatic ring with nitric acid	-1.089
C#Cc1cccc(S(C)(=O)=O)n1 + O[N+](=O)[O-] -> C#Cc1nc(S(C)(=O)=O)ccc1[N+](=O)[O-] + O	nitration of the aromatic ring with nitric acid	-0.938
C#Cc1cccc(S(C)(=O)=O)n1 + [H][H] -> C=Cc1cccc(S(C)(=O)=O)n1	hydrogenation of the C#C bond to C=C	-1.935
C#Cc1cccc(S(C)(=O)=O)n1 + ClCl -> C#Cc1ccc(Cl)c(S(C)(=O)=O)n1 + Cl	chlorination of the aromatic ring	-1.044